# Interaction energies (calculated, gas phase, molecules kept rigid in the shapes that they have in contact, zero with the same shapes far apart, from a machine-learned potential, ±0.1 kcal/mol)

## NC(N)=[NH2+] (guanidinium) and CC(N)=O (acetamide), H···O

distance (Å): energy (kcal/mol)
- 1.45: -21.8
- 1.65: -27.7
- 1.85: -29.1
- 2.05: -28.3
- 2.25: -26.5
- 2.55: -23.2
- 2.85: -20.0
- 3.35: -15.4
- 3.85: -12.0
- 4.85: -7.8
- 5.85: -5.4
- 7.85: -3.0

## NC(N)=[NH2+] (guanidinium) and NO (hydroxylamine), H···N

- 1.52: -12.4
- 1.72: -19.5
- 1.92: -21.2
- 2.12: -20.2
- 2.32: -18.2
- 2.62: -14.9
- 2.92: -12.0
- 3.42: -8.5
- 3.92: -6.2
- 4.92: -3.7
- 5.92: -2.4
- 7.92: -1.3

## [Cl-] (chloride) and C1=CCC=C1 (cyclopentadiene), Cl···H

- 1.99: -5.0
- 2.19: -7.4
- 2.39: -7.9
- 2.59: -7.6
- 2.79: -7.0
- 3.09: -5.8
- 3.39: -4.7
- 3.89: -3.4
- 4.39: -2.5
- 5.39: -1.4
- 6.39: -0.9
- 8.39: -0.5

## Fc1ccccc1 (fluorobenzene) and CS(C)=O (dimethyl sulfoxide), C···S

- 3.28: -1.9
- 3.48: -4.1
- 3.68: -4.5
- 3.88: -4.3
- 4.08: -3.7
- 4.38: -2.8
- 4.68: -2.1
- 5.18: -1.3
- 5.68: -0.7
- 6.68: -0.3
- 7.68: -0.1
- 9.68: 0.0

## CO/C=C/N and S (hydrogen sulfide), N···S

- 3.14: -2.0
- 3.34: -3.7
- 3.54: -4.1
- 3.74: -3.9
- 3.94: -3.4
- 4.24: -2.6
- 4.54: -2.0
- 5.04: -1.2
- 5.54: -0.8
- 6.54: -0.3
- 7.54: -0.2
- 9.54: -0.1

## N#C[C@@H](O)C[SiH3] and c1ccncc1 (pyridine), H···N

- 1.44: -5.1
- 1.64: -11.2
- 1.84: -12.6
- 2.04: -11.9
- 2.24: -10.4
- 2.54: -8.0
- 2.84: -6.0
- 3.34: -3.6
- 3.84: -2.3
- 4.84: -1.0
- 5.84: -0.5
- 7.84: -0.2